# Bonds broken and formed, calculated (gas phase, 298.15 K, bond dissociation enthalpies in kJ/mol, ±2 kJ/mol)

Nc1ccc(CON=O)cc1 + hydrogen fluoride (F) -> NF + O=NOCc1ccccc1: ΔH 244.5 kJ/mol
  broken: N-C in Nc1ccc(CON=O)cc1 438.5, F-H in hydrogen fluoride (F) 570.3
  formed: N-F in NF 291.8, C-H in O=NOCc1ccccc1 472.5